**Bond dissociation enthalpies, computed (isolated molecules, 298.15 K, some bonds left out, from a machine-learned potential, ±0.5 kcal/mol)**

**CC(=O)c1ccccc1O**

| bond | radicals formed | bond dissociation enthalpy (kcal/mol) |
| --- | --- | --- |
| C-O | CC(=O)c1[c]cccc1 + [OH] (hydroxyl radical) | 117.4 |
| C-H | CC(=O)c1ccc[c]c1O + [H] (hydrogen atom) | 115.1 |
| C-H | CC(=O)c1c[c]ccc1O + [H] (hydrogen atom) | 114.0 |
| C-H | CC(=O)c1cc[c]cc1O + [H] (hydrogen atom) | 112.4 |
| C-H | CC(=O)c1[c]cccc1O + [H] (hydrogen atom) | 111.5 |
| C-C | C[C]=O (acetyl radical) + Oc1[c]cccc1 | 105.2 |
| C-H | [CH2]C(=O)c1ccccc1O + [H] (hydrogen atom) | 97.0 |
| O-H | CC(=O)c1ccccc1[O] + [H] (hydrogen atom) | 95.9 |
| C-C | [CH3] (methyl radical) + O=[C]c1ccccc1O | 87.5 |

**CC(=O)c1ccccc1S(C)(=O)=O**

| bond | radicals formed | bond dissociation enthalpy (kcal/mol) |
| --- | --- | --- |
| C-H | CC(=O)c1ccc[c]c1S(C)(=O)=O + [H] (hydrogen atom) | 115.0 |
| C-H | CC(=O)c1cc[c]cc1S(C)(=O)=O + [H] (hydrogen atom) | 113.5 |
| C-H | CC(=O)c1c[c]ccc1S(C)(=O)=O + [H] (hydrogen atom) | 113.1 |
| C-H | CC(=O)c1[c]cccc1S(C)(=O)=O + [H] (hydrogen atom) | 113.0 |
| C-H | [CH2]S(=O)(=O)c1ccccc1C(C)=O + [H] (hydrogen atom) | 104.3 |
| C-H | [CH2]C(=O)c1ccccc1S(C)(=O)=O + [H] (hydrogen atom) | 96.6 |
| C-C | C[C]=O (acetyl radical) + CS(=O)(=O)c1[c]cccc1 | 96.5 |
| C-C | [CH3] (methyl radical) + CS(=O)(=O)c1ccccc1[C]=O | 85.7 |
| C-S | CC(=O)c1[c]cccc1 + C[S](=O)=O | 79.1 |
| C-S | CC(=O)c1ccccc1[S](=O)=O + [CH3] (methyl radical) | 73.4 |

**CC(=O)c1ccccc1[N+](=O)[O-]**

| bond | radicals formed | bond dissociation enthalpy (kcal/mol) |
| --- | --- | --- |
| C-H | CC(=O)c1ccc[c]c1[N+](=O)[O-] + [H] (hydrogen atom) | 115.4 |
| C-H | CC(=O)c1cc[c]cc1[N+](=O)[O-] + [H] (hydrogen atom) | 113.8 |
| C-H | CC(=O)c1[c]cccc1[N+](=O)[O-] + [H] (hydrogen atom) | 113.7 |
| C-H | CC(=O)c1c[c]ccc1[N+](=O)[O-] + [H] (hydrogen atom) | 113.4 |
| C-H | [CH2]C(=O)c1ccccc1[N+](=O)[O-] + [H] (hydrogen atom) | 96.0 |
| C-C | C[C]=O (acetyl radical) + O=[N+]([O-])c1[c]cccc1 | 94.4 |
| C-N | CC(=O)c1[c]cccc1 + O=[N+][O-] | 66.5 |

**CC(C)(C)c1ccccc1Br**

| bond | radicals formed | bond dissociation enthalpy (kcal/mol) |
| --- | --- | --- |
| C-H | CC(C)(C)c1cc[c]cc1Br + [H] (hydrogen atom) | 113.2 |
| C-H | CC(C)(C)c1ccc[c]c1Br + [H] (hydrogen atom) | 113.0 |
| C-H | CC(C)(C)c1c[c]ccc1Br + [H] (hydrogen atom) | 112.9 |
| C-H | CC(C)(C)c1[c]cccc1Br + [H] (hydrogen atom) | 109.8 |
| C-H | [CH2]C(C)(C)c1ccccc1Br + [H] (hydrogen atom) | 100.4 |
| C-C | C[C](C)C (tert-butyl radical) + Brc1[c]cccc1 | 95.4 |
| C-Br | CC(C)(C)c1[c]cccc1 + [Br] (bromine atom) | 76.6 |
| C-C | [CH3] (methyl radical) + C[C](C)c1ccccc1Br | 76.5 |

**CC(C)(C)c1ccccc1C#N**

| bond | radicals formed | bond dissociation enthalpy (kcal/mol) |
| --- | --- | --- |
| C-C | CC(C)(C)c1[c]cccc1 + [C]#N | 131.5 |
| C-H | CC(C)(C)c1ccc[c]c1C#N + [H] (hydrogen atom) | 114.0 |
| C-H | CC(C)(C)c1cc[c]cc1C#N + [H] (hydrogen atom) | 113.7 |
| C-H | CC(C)(C)c1c[c]ccc1C#N + [H] (hydrogen atom) | 112.7 |
| C-H | CC(C)(C)c1[c]cccc1C#N + [H] (hydrogen atom) | 111.2 |
| C-H | [CH2]C(C)(C)c1ccccc1C#N + [H] (hydrogen atom) | 101.5 |
| C-C | C[C](C)C (tert-butyl radical) + N#Cc1[c]cccc1 | 99.3 |
| C-C | [CH3] (methyl radical) + C[C](C)c1ccccc1C#N | 84.1 |

**CC(C)(C)c1ccccc1C(F)(F)F**

| bond | radicals formed | bond dissociation enthalpy (kcal/mol) |
| --- | --- | --- |
| C-F | CC(C)(C)c1ccccc1[C](F)F + [F] (fluorine atom) | 118.4 |
| C-H | CC(C)(C)c1cc[c]cc1C(F)(F)F + [H] (hydrogen atom) | 113.6 |
| C-H | CC(C)(C)c1c[c]ccc1C(F)(F)F + [H] (hydrogen atom) | 112.7 |
| C-H | CC(C)(C)c1ccc[c]c1C(F)(F)F + [H] (hydrogen atom) | 112.3 |
| C-H | CC(C)(C)c1[c]cccc1C(F)(F)F + [H] (hydrogen atom) | 109.2 |
| C-H | [CH2]C(C)(C)c1ccccc1C(F)(F)F + [H] (hydrogen atom) | 101.1 |
| C-C | CC(C)(C)c1[c]cccc1 + F[C](F)F | 100.0 |
| C-C | C[C](C)C (tert-butyl radical) + FC(F)(F)c1[c]cccc1 | 90.4 |
| C-C | [CH3] (methyl radical) + C[C](C)c1ccccc1C(F)(F)F | 73.0 |